Reaction thermochemistry (calculated, isolated molecules, 298.15 K, ±0.4 to 1 kcal/mol)

| reaction | heat of reaction (kcal/mol) | Gibbs energy of reaction (kcal/mol) |
| --- | --- | --- |
| C=CCCO + bromine (BrBr) = OCCC(Br)CBr | -29.1 | -17.9 |
| C=CCCO + hydrogen bromide (Br) = OCCCCBr | -16.3 | -5.6 |
| C=CCCO + hydrogen bromide (Br) = CC(Br)CCO | -19.4 | -8.9 |
| C=CCCO = C=CCC=O + hydrogen ([H][H]) | 18.6 | 9.3 |
| CSc1ccc2nc[nH]c2c1 + hydrogen peroxide (OO) = CS(=O)c1ccc2nc[nH]c2c1 + water (O) | -52.6 | -50.8 |
| CSc1ccc2nc[nH]c2c1 + nitric acid (O[N+](=O)[O-]) = CSc1cc2[nH]cnc2cc1[N+](=O)[O-] + water (O) | -26.0 | -24.3 |
| CSc1ccc2nc[nH]c2c1 + chlorine (ClCl) = CSc1ccc2nc(Cl)[nH]c2c1 + hydrogen chloride (Cl) | -28.0 | -27.5 |
| CSc1ccc2nc[nH]c2c1 + chlorine (ClCl) = ClCSc1ccc2nc[nH]c2c1 + hydrogen chloride (Cl) | -27.9 | -26.9 |
| C#CC1CCC(c2ccccc2)C1 + chlorine (ClCl) = C#CC1(Cl)CCC(c2ccccc2)C1 + hydrogen chloride (Cl) | -29.6 | -29.1 |
| C#CC1CCC(c2ccccc2)C1 + chlorine (ClCl) = C#CC1CCC(c2ccc(Cl)cc2)C1 + hydrogen chloride (Cl) | -29.6 | -29.1 |
| C#CC1CCC(c2ccccc2)C1 + hydrogen ([H][H]) = C=CC1CCC(c2ccccc2)C1 | -40.1 | -32.0 |
| C#CC1CCC(c2ccccc2)C1 + chlorine (ClCl) = C#CC1CCC(c2cccc(Cl)c2)C1 + hydrogen chloride (Cl) | -29.8 | -29.1 |
| OCCC1C=CCC=C1 + hydrogen chloride (Cl) = OCCC1C=CCC(Cl)C1 | -13.8 | -3.2 |
| OCCC1C=CCC=C1 = O=CCC1C=CCC=C1 + hydrogen ([H][H]) | 17.0 | 8.0 |
| OCCC1C=CCC=C1 + hydrogen chloride (Cl) = OCCC1C=CCCC1Cl | -14.3 | -3.1 |
| OCCC1C=CCC=C1 + water (O) = OCCC1C=CCC(O)C1 | -8.5 | 2.6 |
| CC1CCN(C(=O)O)C1 + methylamine (CN) = CNC(=O)N1CCC(C)C1 + water (O) | -3.3 | -2.5 |
| CC1CCN(C(=O)O)C1 + chlorine (ClCl) = CC1CN(C(=O)O)CC1Cl + hydrogen chloride (Cl) | -30.0 | -29.1 |
| CC1CCN(C(=O)O)C1 + chlorine (ClCl) = O=C(O)N1CCC(CCl)C1 + hydrogen chloride (Cl) | -28.0 | -27.4 |
| CC1CCN(C(=O)O)C1 + methanol (CO) = COC(=O)N1CCC(C)C1 + water (O) | -4.0 | -2.9 |
| CC(=O)NCOC(=O)NCS + chlorine (ClCl) = O=C(CCl)NCOC(=O)NCS + hydrogen chloride (Cl) | -26.2 | -24.8 |
| CC(=O)NCOC(=O)NCS + water (O) = CC(=O)NCO + O=C(O)NCS | 2.8 | 1.1 |
| CC(=O)NCOC(=O)NCS + water (O) = acetic acid (CC(=O)O) + NCOC(=O)NCS | 4.6 | 2.8 |
| CC(=O)NCOC(=O)NCS + chlorine (ClCl) = CC(=O)NC(Cl)OC(=O)NCS + hydrogen chloride (Cl) | -25.8 | -25.4 |
| C#Cc1ccc(N)cc1C(N)=O + nitric acid (O[N+](=O)[O-]) = C#Cc1cc([N+](=O)[O-])c(N)cc1C(N)=O + water (O) | -30.8 | -29.5 |
| C#Cc1ccc(N)cc1C(N)=O + hydrogen ([H][H]) = C=Cc1ccc(N)cc1C(N)=O | -38.7 | -30.0 |
| C#Cc1ccc(N)cc1C(N)=O + chlorine (ClCl) = C#Cc1cc(Cl)c(N)cc1C(N)=O + hydrogen chloride (Cl) | -30.0 | -29.3 |
| C#Cc1ccc(N)cc1C(N)=O + methane (C) = acetylene (C#C) + Cc1ccc(N)cc1C(N)=O | 10.2 | 9.8 |
| O=C(O)C(CO)CCCO + methane (C) = CC(CCCO)C(=O)O + methanol (CO) | 6.3 | 5.5 |
| O=C(O)C(CO)CCCO = C=CCC(CO)C(=O)O + water (O) | 8.2 | -2.9 |
| O=C(O)C(CO)CCCO + methanol (CO) = COC(=O)C(CO)CCCO + water (O) | -5.1 | -3.9 |
| O=C(O)C(CO)CCCO + chlorine (ClCl) = O=C(O)C(CO)CC(Cl)CO + hydrogen chloride (Cl) | -30.8 | -29.1 |
| C#CCNC(=O)OCNC(C)=O + chlorine (ClCl) = C#CCNC(=O)OC(Cl)NC(C)=O + hydrogen chloride (Cl) | -25.9 | -26.0 |
| C#CCNC(=O)OCNC(C)=O + hydrogen ([H][H]) = C=CCNC(=O)OCNC(C)=O | -42.7 | -33.5 |
| C#CCNC(=O)OCNC(C)=O + water (O) = C#CCNC(=O)OCN + acetic acid (CC(=O)O) | 4.8 | 3.4 |
| C#CCNC(=O)OCNC(C)=O + water (O) = C#CCNC(=O)O + CC(=O)NCO | 2.8 | 1.1 |
| C#CCC(=C=O)Cc1ccc(C#N)cc1 + water (O) = C#CCC(=C=O)Cc1ccc(C(N)=O)cc1 | -17.5 | -6.1 |
| C#CCC(=C=O)Cc1ccc(C#N)cc1 + methane (C) = propyne (C#CC) + CC(=C=O)Cc1ccc(C#N)cc1 | 1.3 | -0.3 |
| C#CCC(=C=O)Cc1ccc(C#N)cc1 + chlorine (ClCl) = C#CCC(=C=O)C(Cl)c1ccc(C#N)cc1 + hydrogen chloride (Cl) | -27.3 | -26.7 |
| C#CCC(=C=O)Cc1ccc(C#N)cc1 + hydrogen ([H][H]) = C=CCC(=C=O)Cc1ccc(C#N)cc1 | -41.6 | -32.7 |
| CCN1CC([N+](=O)[O-])CC1=O + 3 hydrogen ([H][H]) = CCN1CC(N)CC1=O + 2 water (O) | -105.4 | -101.8 |
| CCN1CC([N+](=O)[O-])CC1=O + chlorine (ClCl) = CCN1C(=O)CC([N+](=O)[O-])C1Cl + hydrogen chloride (Cl) | -32.0 | -31.1 |
| CCN1CC([N+](=O)[O-])CC1=O + chlorine (ClCl) = CCN1CC([N+](=O)[O-])C(Cl)C1=O + hydrogen chloride (Cl) | -25.3 | -24.6 |
| CCN1CC([N+](=O)[O-])CC1=O + methane (C) = ethane (CC) + CN1CC([N+](=O)[O-])CC1=O | 4.4 | 3.4 |
| CCNc1cccc(Cc2ccccc2)c1 + chlorine (ClCl) = CCNc1ccc(Cl)c(Cc2ccccc2)c1 + hydrogen chloride (Cl) | -29.5 | -28.8 |
| CCNc1cccc(Cc2ccccc2)c1 + nitric acid (O[N+](=O)[O-]) = CCNc1cc(Cc2ccccc2)cc([N+](=O)[O-])c1 + water (O) | -31.9 | -30.3 |
| CCNc1cccc(Cc2ccccc2)c1 + nitric acid (O[N+](=O)[O-]) = CCNc1cccc(Cc2ccccc2[N+](=O)[O-])c1 + water (O) | -28.7 | -26.6 |
| CCNc1cccc(Cc2ccccc2)c1 + chlorine (ClCl) = CCNc1cccc(Cc2cccc(Cl)c2)c1 + hydrogen chloride (Cl) | -29.8 | -29.0 |